Isomers of C8H13NO2 (calculated, isolated molecules, 298.15 K, machine-learned potential, ±0.9 kJ/mol)

| isomer | ΔH relative to the lowest isomer listed (kJ/mol) |
| --- | --- |
| CC(=O)[C@H]1CC[C@@H](C(N)=O)C1 | 0 |
| CC(=O)[C@H]1CC[C@H](C(N)=O)C1 | 5 |